# Computed bond dissociation enthalpy by substituent (isolated molecules, 298.15 K, from a machine-learned potential, ±0.02 eV)

| substituent | molecule | product | bond dissociation enthalpy (eV) |
| --- | --- | --- | --- |
| dimethylamino | CC(=O)Nc1ccc2cccc(N(C)C)c2c1 | CC(=O)Nc1ccc2c[c]cc(N(C)C)c2c1 + [H] | 4.867 |
| tert-butyl | CC(=O)Nc1ccc2cccc(C(C)(C)C)c2c1 | CC(=O)Nc1ccc2c[c]cc(C(C)(C)C)c2c1 + [H] | 4.880 |
| isopropyl | CC(=O)Nc1ccc2cccc(C(C)C)c2c1 | CC(=O)Nc1ccc2c[c]cc(C(C)C)c2c1 + [H] | 4.883 |
| amino | CC(=O)Nc1ccc2cccc(N)c2c1 | CC(=O)Nc1ccc2c[c]cc(N)c2c1 + [H] | 4.884 |
| methoxy | COc1cccc2ccc(NC(C)=O)cc12 | COc1c[c]cc2ccc(NC(C)=O)cc12 + [H] | 4.885 |
| cyclopropyl | CC(=O)Nc1ccc2cccc(C3CC3)c2c1 | CC(=O)Nc1ccc2c[c]cc(C3CC3)c2c1 + [H] | 4.886 |
| ethyl | CCc1cccc2ccc(NC(C)=O)cc12 | CCc1c[c]cc2ccc(NC(C)=O)cc12 + [H] | 4.887 |
| aminomethyl | CC(=O)Nc1ccc2cccc(CN)c2c1 | CC(=O)Nc1ccc2c[c]cc(CN)c2c1 + [H] | 4.887 |
| acetamido | CC(=O)Nc1ccc2cccc(NC(C)=O)c2c1 | CC(=O)Nc1ccc2c[c]cc(NC(C)=O)c2c1 + [H] | 4.888 |
| methyl | CC(=O)Nc1ccc2cccc(C)c2c1 | CC(=O)Nc1ccc2c[c]cc(C)c2c1 + [H] | 4.889 |
| methylthio | CSc1cccc2ccc(NC(C)=O)cc12 | CSc1c[c]cc2ccc(NC(C)=O)cc12 + [H] | 4.889 |
| hydroxy | CC(=O)Nc1ccc2cccc(O)c2c1 | CC(=O)Nc1ccc2c[c]cc(O)c2c1 + [H] | 4.890 |
| vinyl | C=Cc1cccc2ccc(NC(C)=O)cc12 | C=Cc1c[c]cc2ccc(NC(C)=O)cc12 + [H] | 4.891 |
| H | CC(=O)Nc1ccc2ccccc2c1 | CC(=O)Nc1ccc2c[c]ccc2c1 + [H] | 4.895 |
| mercapto | CC(=O)Nc1ccc2cccc(S)c2c1 | CC(=O)Nc1ccc2c[c]cc(S)c2c1 + [H] | 4.899 |
| hydroxymethyl | CC(=O)Nc1ccc2cccc(CO)c2c1 | CC(=O)Nc1ccc2c[c]cc(CO)c2c1 + [H] | 4.900 |
| bromo | CC(=O)Nc1ccc2cccc(Br)c2c1 | CC(=O)Nc1ccc2c[c]cc(Br)c2c1 + [H] | 4.907 |
| acetoxy | CC(=O)Nc1ccc2cccc(OC(C)=O)c2c1 | CC(=O)Nc1ccc2c[c]cc(OC(C)=O)c2c1 + [H] | 4.908 |
| carbamoyl | CC(=O)Nc1ccc2cccc(C(N)=O)c2c1 | CC(=O)Nc1ccc2c[c]cc(C(N)=O)c2c1 + [H] | 4.909 |
| ethynyl | C#Cc1cccc2ccc(NC(C)=O)cc12 | C#Cc1c[c]cc2ccc(NC(C)=O)cc12 + [H] | 4.910 |
| chloro | CC(=O)Nc1ccc2cccc(Cl)c2c1 | CC(=O)Nc1ccc2c[c]cc(Cl)c2c1 + [H] | 4.910 |
| fluoro | CC(=O)Nc1ccc2cccc(F)c2c1 | CC(=O)Nc1ccc2c[c]cc(F)c2c1 + [H] | 4.912 |
| acetyl | CC(=O)Nc1ccc2cccc(C(C)=O)c2c1 | CC(=O)Nc1ccc2c[c]cc(C(C)=O)c2c1 + [H] | 4.913 |
| methoxycarbonyl | COC(=O)c1cccc2ccc(NC(C)=O)cc12 | COC(=O)c1c[c]cc2ccc(NC(C)=O)cc12 + [H] | 4.914 |
| methylsulfonyl | CC(=O)Nc1ccc2cccc(S(C)(=O)=O)c2c1 | CC(=O)Nc1ccc2c[c]cc(S(C)(=O)=O)c2c1 + [H] | 4.917 |
| carboxy | CC(=O)Nc1ccc2cccc(C(=O)O)c2c1 | CC(=O)Nc1ccc2c[c]cc(C(=O)O)c2c1 + [H] | 4.920 |
| formyl | CC(=O)Nc1ccc2cccc(C=O)c2c1 | CC(=O)Nc1ccc2c[c]cc(C=O)c2c1 + [H] | 4.921 |
| trifluoromethyl | CC(=O)Nc1ccc2cccc(C(F)(F)F)c2c1 | CC(=O)Nc1ccc2c[c]cc(C(F)(F)F)c2c1 + [H] | 4.930 |
| cyano | CC(=O)Nc1ccc2cccc(C#N)c2c1 | CC(=O)Nc1ccc2c[c]cc(C#N)c2c1 + [H] | 4.932 |
| nitro | CC(=O)Nc1ccc2cccc([N+](=O)[O-])c2c1 | CC(=O)Nc1ccc2c[c]cc([N+](=O)[O-])c2c1 + [H] | 4.941 |

| substituent | molecule | product | bond dissociation enthalpy (eV) |
| --- | --- | --- | --- |
| 4-aminophenyl | CC(C)(C)CC=C=Cc1ccc(N)cc1 | CC(C)(C)CC=C=[C]c1ccc(N)cc1 + [H] | 3.698 |
| 2-thienyl | CC(C)(C)CC=C=Cc1cccs1 | CC(C)(C)CC=C=[C]c1cccs1 + [H] | 3.704 |
| vinyl | C=CC=C=CCC(C)(C)C | C=C[C]=C=CCC(C)(C)C + [H] | 3.726 |
| cyclobutyl | CC(C)(C)CC=C=CC1CCC1 | CC(C)(C)CC=C=[C]C1CCC1 + [H] | 3.794 |
| 2-oxopropyl | CC(=O)CC=C=CCC(C)(C)C | CC(=O)C[C]=C=CCC(C)(C)C + [H] | 3.826 |
| H | C=C=CCC(C)(C)C | [CH]=C=CCC(C)(C)C + [H] | 3.892 |
| trifluoromethyl | CC(C)(C)CC=C=CC(F)(F)F | CC(C)(C)CC=C=[C]C(F)(F)F + [H] | 4.120 |
| trifluoromethoxy | CC(C)(C)CC=C=COC(F)(F)F | CC(C)(C)CC=C=[C]OC(F)(F)F + [H] | 4.348 |

| substituent | molecule | product | bond dissociation enthalpy (eV) |
| --- | --- | --- | --- |
| vinyl | C=CCCCON=O | [CH2]C=C + [CH2]CON=O | 3.297 |
| phenyl | O=NOCCCc1ccccc1 | [CH2]CON=O + [CH2]c1ccccc1 | 3.428 |
| methoxy | COCCCON=O | [CH2]OC + [CH2]CON=O | 3.830 |
| carbamoyl | NC(=O)CCCON=O | [CH2]C(N)=O + [CH2]CON=O | 3.835 |
| chloro | O=NOCCCCl | [CH2]CON=O + [CH2]Cl | 3.890 |
| hydroxymethyl | O=NOCCCCO | [CH2]CON=O + [CH2]CO | 3.938 |
| H | CCCON=O | [CH3] + [CH2]CON=O | 3.940 |